Calculated forces (±0.009 eV/Å), one bond to hydrogen stretched or pressed. Atoms in the order of the SMILES, hydrogens last

| molecule | bond | relaxed length (Å) | length (Å) | force on H, away from its neighbour (eV/Å) | energy above the relaxed shape (eV) |
| --- | --- | --- | --- | --- | --- |
| O[C@@H](C[C@@H]1CO1)[C@H](O)[SiH3] | C2–H11 | 1.096 | 1.008 | 3.603 | 0.147 |